# Calculated electron affinities of radicals (isolated molecules, 298.15 K, ±0.03 eV)

radical,anion,electron affinity (eV)
Cc1cc(N(C)C)ccc1B([O])O,Cc1cc(N(C)C)ccc1B([O-])O,3.128
Cc1cc([NH])c(NO)c(B(O)O)c1C(=O)O,Cc1cc([NH-])c(NO)c(B(O)O)c1C(=O)O,2.582
Cc1cc(N)c([N]O)c(B(O)O)c1C(=O)O,Cc1cc(N)c([N-]O)c(B(O)O)c1C(=O)O,1.788
Cc1cc(N)c(N[O])c(B(O)O)c1C(=O)O,Cc1cc(N)c(N[O-])c(B(O)O)c1C(=O)O,1.392
Cc1cc(N)c(NO)c(B([O])O)c1C(=O)O,Cc1cc(N)c(NO)c(B([O-])O)c1C(=O)O,3.838